Calculated dissociation curves (isolated molecules, molecules kept rigid in the shapes that they have in contact, zero with the same shapes far apart, from a machine-learned potential, ±0.1 kcal/mol)

CCC[P@@H]S and acetaldehyde, CC=O, P···C

distance (Å),energy (kcal/mol)
3.24,-2.3
3.44,-3.8
3.64,-4.2
3.84,-4.0
4.04,-3.5
4.34,-2.7
4.64,-2.0
5.14,-1.1
5.64,-0.6
6.64,-0.2
7.64,-0.1
9.64,0.0

ethane, CC and methylphosphine, CP, C···P

distance (Å),energy (kcal/mol)
3.51,-0.7
3.71,-1.5
3.91,-1.6
4.11,-1.5
4.31,-1.3
4.61,-1.0
4.91,-0.7
5.41,-0.4
5.91,-0.2
6.91,-0.1
7.91,0.0
9.91,0.0